**Enthalpies of homolysis (calculated, gas phase, 298.15 K, ±0.02 eV)**

NC=NO:

bond,radicals formed,enthalpy of homolysis (eV)
C-N,[NH2] + [CH]=NO,4.485
N-O,[N]=CN + [OH],2.862
N-H,[NH]C=NO + [H],3.907
C-H,N[C]=NO + [H],4.736
O-H,NC=N[O] + [H],3.915

C=COC(C=C)CO:

bond,radicals formed,enthalpy of homolysis (eV)
C-O,[CH]=C + C=CC([O])CO,4.380
C-O,C=C[O] + C=C[CH]CO,2.350
C-C,C=CO[CH]CO + [CH]=C,4.289
C-C,C=C[CH]OC=C + [CH2]O,3.121
C-O,[CH2]C(C=C)OC=C + [OH],4.196
C-H,[CH]=COC(C=C)CO + [H],4.950
C-H,C=[C]OC(C=C)CO + [H],4.745
C-H,C=CO[C](C=C)CO + [H],3.699
C-H,C=[C]C(CO)OC=C + [H],4.766
C-H,[CH]=CC(CO)OC=C + [H],4.844
C-H,C=COC([CH]O)C=C + [H],4.157
O-H,C=COC(C=C)C[O] + [H],4.644

C=Cc1cc2ccc(C(C)C)cc2o1:

bond,radicals formed,enthalpy of homolysis (eV)
C-C,[CH]=C + CC(C)c1ccc2c[c]oc2c1,5.485
C-C,C=Cc1cc2cc[c]cc2o1 + C[CH]C,4.379
C-C,C=Cc1cc2ccc([CH]C)cc2o1 + [CH3],3.251
C-H,[CH]=Cc1cc2ccc(C(C)C)cc2o1 + [H],4.895
C-H,C=[C]c1cc2ccc(C(C)C)cc2o1 + [H],4.505
C-H,C=Cc1[c]c2ccc(C(C)C)cc2o1 + [H],5.208
C-H,C=Cc1cc2[c]cc(C(C)C)cc2o1 + [H],4.907
C-H,C=Cc1cc2c[c]c(C(C)C)cc2o1 + [H],4.878
C-H,C=Cc1cc2ccc([C](C)C)cc2o1 + [H],3.716
C-H,[CH2]C(C)c1ccc2cc(C=C)oc2c1 + [H],4.403
C-H,C=Cc1cc2ccc(C(C)C)[c]c2o1 + [H],4.963

O=C1CCC(C2CC2)CC1CO:

bond,radicals formed,enthalpy of homolysis (eV)
C-C,O=C1CC[CH]CC1CO + [CH]1CC1,4.281
C-C,O=C1[CH]CC(C2CC2)CC1 + [CH2]O,3.493
C-O,[CH2]C1CC(C2CC2)CCC1=O + [OH],4.200
C-H,O=C1[CH]CC(C2CC2)CC1CO + [H],4.043
C-H,O=C1C[CH]C(C2CC2)CC1CO + [H],4.312
C-H,O=C1CC[C](C2CC2)CC1CO + [H],4.187
C-H,O=C1CCC([C]2CC2)CC1CO + [H],4.626
C-H,O=C1CCC(C2[CH]C2)CC1CO + [H],4.732
C-H,O=C1CCC(C2CC2)[CH]C1CO + [H],4.300
C-H,O=C1CCC(C2CC2)C[C]1CO + [H],3.896
C-H,O=C1CCC(C2CC2)CC1[CH]O + [H],4.122
O-H,[O]CC1CC(C2CC2)CCC1=O + [H],4.649

Cc1scnc1CN:

bond,radicals formed,enthalpy of homolysis (eV)
C-C,[CH3] + NCc1[c]scn1,4.682
C-C,Cc1[c]ncs1 + [CH2]N,4.239
C-N,[CH2]c1ncsc1C + [NH2],3.169
C-H,[CH2]c1scnc1CN + [H],3.768
C-H,Cc1s[c]nc1CN + [H],4.766
C-H,Cc1scnc1[CH]N + [H],3.429
N-H,Cc1scnc1C[NH] + [H],4.318

CC(=O)Oc1oc(Cl)cc1-c1ccccc1:

bond,radicals formed,enthalpy of homolysis (eV)
C-C,[CH3] + O=[C]Oc1oc(Cl)cc1-c1ccccc1,4.138
C-O,C[C]=O + [O]c1oc(Cl)cc1-c1ccccc1,2.149
C-O,CC([O])=O + Clc1cc(-c2ccccc2)[c]o1,4.613
C-Cl,CC(=O)Oc1o[c]cc1-c1ccccc1 + [Cl],4.387
C-C,CC(=O)Oc1[c]cc(Cl)o1 + [c]1ccccc1,5.494
C-H,[CH2]C(=O)Oc1oc(Cl)cc1-c1ccccc1 + [H],4.279
C-H,CC(=O)Oc1oc(Cl)[c]c1-c1ccccc1 + [H],5.246
C-H,CC(=O)Oc1oc(Cl)cc1-c1[c]cccc1 + [H],4.874
C-H,CC(=O)Oc1oc(Cl)cc1-c1c[c]ccc1 + [H],4.882
C-H,CC(=O)Oc1oc(Cl)cc1-c1cc[c]cc1 + [H],4.901